# Bond strengths, computed (isolated molecules, 298.15 K, from a machine-learned potential, ±0.5 kcal/mol)

## COc1csc(CO)n1

bond: radicals formed | bond dissociation enthalpy (kcal/mol)
C-O: [CH3] (methyl radical) + [O]c1csc(CO)n1 | 59.9
C-H: COc1csc([CH]O)n1 + [H] (hydrogen atom) | 77.1
C-O: [CH2]c1nc(OC)cs1 + [OH] (hydroxyl radical) | 77.3
C-H: [CH2]Oc1csc(CO)n1 + [H] (hydrogen atom) | 98.3
C-C: COc1cs[c]n1 + [CH2]O | 100.5
C-O: C[O] (methoxy radical) + OCc1n[c]cs1 | 104.8
O-H: COc1csc(C[O])n1 + [H] (hydrogen atom) | 105.6
C-H: COc1[c]sc(CO)n1 + [H] (hydrogen atom) | 119.3

## COc1csc(Cc2ccccc2)n1

C-O: [CH3] (methyl radical) + [O]c1csc(Cc2ccccc2)n1 | 59.7
C-H: COc1csc([CH]c2ccccc2)n1 + [H] (hydrogen atom) | 77.5
C-C: [CH2]c1nc(OC)cs1 + [c]1ccccc1 (phenyl radical) | 86.8
C-C: COc1cs[c]n1 + [CH2]c1ccccc1 (benzyl radical) | 92.4
C-H: [CH2]Oc1csc(Cc2ccccc2)n1 + [H] (hydrogen atom) | 97.7
C-O: C[O] (methoxy radical) + [c]1csc(Cc2ccccc2)n1 | 104.3
C-H: COc1csc(Cc2c[c]ccc2)n1 + [H] (hydrogen atom) | 112.7
C-H: COc1csc(Cc2[c]cccc2)n1 + [H] (hydrogen atom) | 112.8
C-H: COc1csc(Cc2cc[c]cc2)n1 + [H] (hydrogen atom) | 112.9
C-H: COc1[c]sc(Cc2ccccc2)n1 + [H] (hydrogen atom) | 119.3